**Geometry, computed (isolated molecules, Å, at the energy minimum)**

25
C13H10N2
C 0.14 0.63 2.10
C 0.12 -1.86 -0.05
H 0.81 4.66 0.18
C 0.49 -0.52 -0.13
C 0.20 0.20 -1.29
C -0.54 -2.48 -1.10
C 2.15 -0.70 1.67
C -0.24 2.83 1.01
H 1.68 1.06 0.67
H 0.48 1.24 -1.35
C 0.33 3.80 0.56
H -1.48 1.17 0.77
H -0.39 -0.24 2.48
H 0.36 -2.43 0.84
C -0.88 1.63 1.55
H 0.68 1.08 2.93
C -0.84 -1.74 -2.25
N 2.90 -1.40 2.20
H -1.56 1.92 2.35
C -1.52 -2.38 -3.34
H -0.83 -3.52 -1.04
H -0.69 0.15 -3.24
C 1.16 0.17 1.04
C -0.47 -0.40 -2.34
N -2.07 -2.88 -4.23

Structure: C#CCC[C@@H](C#N)c1ccc(C#N)cc1

41
C19H18N2O2
O 0.47 -2.48 0.30
C 1.01 -3.52 2.45
H 1.38 1.42 -0.30
H -2.97 1.36 2.09
H 1.87 0.26 -3.84
H -1.00 0.23 3.06
C 0.89 -1.75 -0.78
C -1.92 2.05 0.33
C 2.20 -1.54 -1.16
H 2.83 -2.26 2.74
C -1.68 3.34 -2.15
H -0.53 0.03 -3.27
O 1.07 -1.12 2.71
H -1.57 -1.58 -0.17
C 0.23 -0.44 -2.66
C 1.80 -2.25 2.40
N -1.46 -1.33 -1.14
H -0.04 -3.38 2.66
C -0.68 2.08 -0.34
H 2.23 -0.18 1.26
C 1.57 -0.31 -2.96
H -3.79 3.78 -1.93
C 0.44 1.43 0.24
H -1.60 3.83 -3.11
N 2.56 -0.83 -2.24
H 2.00 0.71 2.78
H 2.26 -3.53 0.61
C 1.51 0.07 2.05
C 0.33 0.77 1.44
H 3.01 -1.95 -0.58
H -2.08 -0.60 -1.43
C -2.93 3.30 -1.48
C -2.01 1.38 1.58
H 1.45 -4.42 2.83
C 1.47 -3.00 1.13
H 0.37 2.76 -2.10
C -0.92 0.76 2.12
C -3.04 2.68 -0.27
C -0.58 2.74 -1.59
H -4.00 2.66 0.25
C -0.15 -1.16 -1.53

Structure: Nc1ccncc1O[C@@H]1C[C@@H]1OCc1ccc2ccccc2c1

41
C19H18N2O2
H 0.87 3.56 1.20
H 0.85 -3.21 -3.22
O 2.22 2.43 0.24
C -0.88 0.90 1.07
N 1.11 -2.33 -2.82
C 2.20 1.42 -2.04
H -1.42 1.22 0.18
C 0.11 -1.39 -2.70
C -2.18 -0.72 -2.43
H 0.24 2.80 -0.28
C 3.58 1.32 -1.46
N -1.88 0.58 -2.34
H -0.72 -2.03 4.61
H 4.11 0.39 -1.60
C 0.43 -0.03 -2.60
C 0.86 2.64 0.62
H -1.55 -2.76 -2.66
C -0.58 0.90 -2.44
H -3.15 -0.46 0.58
H -4.05 -2.32 1.94
C -1.24 -1.73 -2.61
H 1.92 1.54 2.84
H 1.03 -0.32 4.21
H -2.83 -3.10 3.95
H 2.11 0.36 -0.11
C 2.39 1.31 -0.55
C -3.13 -1.84 2.22
C -1.25 -1.69 3.74
C -1.42 -0.17 1.83
H 1.99 -1.97 -3.15
O 1.77 0.27 -2.72
H 1.89 2.37 -2.46
C 0.29 1.51 1.43
H 4.17 2.22 -1.47
H -0.34 1.95 -2.38
C 0.99 1.06 2.58
C -2.43 -2.28 3.37
C -0.72 -0.62 2.98
C 0.50 0.02 3.33
H -3.23 -0.97 -2.35
C -2.63 -0.81 1.47

Structure: Nc1ccncc1O[C@@H]1C[C@H]1OCc1ccc2ccccc2c1

31
C12H14O4S
C 2.42 -1.52 0.91
C 2.22 -0.70 -0.19
H 1.49 -2.69 2.44
H -1.12 -0.08 -2.41
H -2.05 -1.59 -2.26
C -3.32 0.94 -0.94
H -2.37 3.29 1.48
H 5.63 -1.68 1.31
H -0.81 -2.18 1.69
H 4.75 -0.22 0.81
H 4.83 -1.62 -0.28
C -1.60 -0.61 -0.35
C 0.92 -0.41 -0.61
O 3.64 -1.86 1.41
O -3.12 0.14 -2.00
C 4.77 -1.31 0.77
C 0.04 -1.75 1.16
O -4.25 1.68 -0.85
C -2.06 3.44 0.44
O -0.69 2.27 -1.49
H -2.92 3.48 -0.22
H -1.45 4.33 0.37
C -1.89 -0.60 -1.85
C 1.32 -2.05 1.59
H -2.25 -1.37 0.09
H 0.79 0.26 -1.46
C -2.20 0.74 0.08
C -0.19 -0.92 0.05
S -0.98 2.09 -0.04
H 3.05 -0.27 -0.73
H -2.59 0.76 1.09

Structure: COc1ccc([C@@H]2COC(=O)[C@@H]2[S@](C)=O)cc1

31
C12H14O4S
H 3.58 -3.03 1.22
O 3.62 -0.79 0.42
H 1.12 -1.59 -0.26
H 0.72 1.49 2.40
H -2.27 -0.68 0.32
H 1.22 1.78 -0.05
C -0.39 2.22 -1.37
O 1.59 -2.50 3.15
H 1.06 -0.01 3.33
H -0.56 -0.93 1.89
S 1.26 -2.87 1.75
C -0.45 0.44 0.27
H -4.23 2.46 -2.43
O 2.39 0.45 1.83
C 2.70 -3.65 1.04
H 2.80 -4.61 1.55
H -3.72 3.06 -4.02
H -3.55 1.34 -3.63
O -2.19 2.66 -2.79
C 1.27 -1.32 0.78
C -1.74 0.13 -0.15
H -3.36 0.58 -1.47
C -3.50 2.35 -3.23
C -1.69 1.90 -1.79
H 2.54 -3.80 -0.02
C 0.21 -0.37 1.35
H 0.11 3.04 -1.86
C 1.04 0.45 2.34
C 2.57 -0.56 0.96
C 0.21 1.51 -0.36
C -2.36 0.85 -1.18

Structure: COc1ccc([C@@H]2COC(=O)[C@H]2[S@@](C)=O)cc1